# Enthalpies of isomers of C9H7FN2S, calculated (isolated molecules, 298.15 K, ±2 kJ/mol)

{"isomer": "C#CNC(=S)Nc1ccc(F)cc1", "enthalpy_above_the_lowest_of_these_kj_per_mol": 142}
{"isomer": "CSc1ccc2nncc(F)c2c1", "enthalpy_above_the_lowest_of_these_kj_per_mol": 59}
{"isomer": "Fc1ccc(-c2cc(S)[nH]n2)cc1", "enthalpy_above_the_lowest_of_these_kj_per_mol": 0}